**Calculated bond strengths (gas phase, 298.15 K, machine-learned potential, ±2 kJ/mol)**

CC=C=Cc1ccc(Cl)cc1:

bond: radicals formed; bond dissociation enthalpy (kJ/mol)
C-H: CC=C=Cc1c[c]c(Cl)cc1 + hydrogen atom ([H]); 478
C-H: CC=C=Cc1[c]cc(Cl)cc1 + hydrogen atom ([H]); 473
C-Cl: CC=C=Cc1cc[c]cc1 + chlorine atom ([Cl]); 407
C-C: [CH]=C=CC + Clc1cc[c]cc1; 402
C-H: [CH2]C=C=Cc1ccc(Cl)cc1 + hydrogen atom ([H]); 373
C-H: CC=C=[C]c1ccc(Cl)cc1 + hydrogen atom ([H]); 360
C-H: C[C]=C=Cc1ccc(Cl)cc1 + hydrogen atom ([H]); 339
C-C: methyl radical ([CH3]) + [CH]=C=Cc1ccc(Cl)cc1; 309

CC=C=Cc1ccco1:

C-H: CC=C=Cc1cc[c]o1 + hydrogen atom ([H]); 502
C-H: CC=C=Cc1[c]cco1 + hydrogen atom ([H]); 501
C-H: CC=C=Cc1c[c]co1 + hydrogen atom ([H]); 500
C-C: [CH]=C=CC + [c]1ccco1; 432
C-H: [CH2]C=C=Cc1ccco1 + hydrogen atom ([H]); 372
C-H: CC=C=[C]c1ccco1 + hydrogen atom ([H]); 359
C-H: C[C]=C=Cc1ccco1 + hydrogen atom ([H]); 329
C-C: methyl radical ([CH3]) + [CH]=C=Cc1ccco1; 298

CC=C=Cc1ccncc1:

C-H: CC=C=Cc1[c]cncc1 + hydrogen atom ([H]); 475
C-H: CC=C=Cc1c[c]ncc1 + hydrogen atom ([H]); 449
C-C: [CH]=C=CC + [c]1ccncc1; 398
C-H: [CH2]C=C=Cc1ccncc1 + hydrogen atom ([H]); 374
C-H: CC=C=[C]c1ccncc1 + hydrogen atom ([H]); 363
C-H: C[C]=C=Cc1ccncc1 + hydrogen atom ([H]); 342
C-C: methyl radical ([CH3]) + [CH]=C=Cc1ccncc1; 313

CCC=C=CCl:

C-H: [CH2]CC=C=CCl + hydrogen atom ([H]); 429
C-H: CCC=C=[C]Cl + hydrogen atom ([H]); 397
C-H: CC[C]=C=CCl + hydrogen atom ([H]); 362
C-H: C[CH]C=C=CCl + hydrogen atom ([H]); 356
C-C: ethyl radical ([CH2]C) + [CH]=C=CCl; 328
C-C: methyl radical ([CH3]) + [CH2]C=C=CCl; 321
C-Cl: [CH]=C=CCC + chlorine atom ([Cl]); 300